**Cube of single atoms of Ca and F, Ca8F10, calculated**

Start (Å):
Ca (2.19, -0.13, -0.00); Ca (4.31, 0.07, -0.09); Ca (4.58, 1.91, -0.02); F (4.53, 3.97, 0.07); Ca (2.81, 4.46, -0.05); F (0.84, 4.45, 0.06); F (0.00, 3.00, -0.13); F (-0.06, -0.03, 3.38); Ca (3.16, -0.01, 4.59); Ca (4.51, 0.73, 4.59); F (4.52, 2.84, 4.62); F (3.98, 4.50, 4.54); F (1.84, 4.56, 4.51); F (-0.07, 4.20, 4.54); Ca (0.03, 2.06, 4.52); Ca (4.49, -0.01, 2.18); F (4.66, 4.55, 2.29); F (0.03, 4.45, 2.17)

Relaxed: Ca8F10
Energy released: 1638 kcal/mol, ±2%

---

**Spring of single atoms of C, C25**

Start (Å):
C (1.84, 0.05, -0.04); C (1.53, 1.05, 0.34); C (0.45, 1.66, 0.43); C (-0.56, 1.64, 0.65); C (-1.49, 0.85, 0.95); C (-1.71, -0.13, 1.23); C (-1.40, -1.23, 1.53); C (-0.43, -1.74, 1.70); C (0.76, -1.53, 1.93); C (1.58, -0.82, 2.28); C (1.76, 0.36, 2.46); C (1.25, 1.31, 2.60); C (0.21, 1.76, 2.99); C (-1.02, 1.52, 3.28); C (-1.65, 0.69, 3.46); C (-1.71, -0.45, 3.72); C (-1.15, -1.28, 3.90); C (0.13, -1.86, 4.07); C (1.02, -1.55, 4.37); C (1.78, -0.54, 4.69); C (1.75, 0.74, 4.92); C (0.99, 1.56, 5.15); C (-0.10, 1.78, 5.41); C (-1.22, 1.39, 5.61); C (-1.75, 0.33, 5.97)

Relaxed: C25
Energy released: 43.5 eV, ±2%

Relaxed positions (Å):
C (-2.44, 0.71, -12.20); C (-2.19, 0.68, -10.93); C (-1.94, 0.64, -9.67); C (-1.70, 0.61, -8.41); C (-1.48, 0.57, -7.16); C (-1.25, 0.54, -5.90); C (-1.05, 0.50, -4.65); C (-0.85, 0.47, -3.37); C (-0.66, 0.43, -2.12); C (-0.48, 0.40, -0.84); C (-0.31, 0.36, 0.40); C (-0.14, 0.32, 1.69); C (0.03, 0.27, 2.94); C (0.20, 0.23, 4.22); C (0.36, 0.18, 5.47); C (0.54, 0.13, 6.75); C (0.72, 0.07, 8.00); C (0.91, 0.02, 9.28); C (1.11, -0.04, 10.52); C (1.32, -0.10, 11.80); C (1.54, -0.16, 13.04); C (1.78, -0.22, 14.31); C (2.02, -0.29, 15.55); C (2.26, -0.35, 16.82); C (2.52, -0.43, 18.08)

---

**Star of single atoms of O, O21**

Start (Å):
O (-0.07, 4.31, -0.00); O (-0.46, 3.17, 0.08); O (-0.76, 1.96, -0.04); O (-1.16, 0.77, 0.01); O (-1.64, -0.39, -0.10); O (-2.08, -1.56, 0.01); O (-2.37, -2.78, -0.05); O (-1.15, -2.47, 0.06); O (-0.18, -1.70, 0.09); O (0.89, -0.95, 0.00); O (1.85, -0.35, 0.02); O (2.89, 0.36, 0.07); O (3.85, 1.21, -0.09); O (1.89, 1.33, -0.14); O (0.60, 1.37, -0.02); O (-1.90, 1.31, -0.09); O (-3.12, 1.41, -0.01); O (-2.87, 0.43, -0.05); O (1.22, -2.50, -0.07); O (2.12, -3.29, -0.00); O (1.87, -1.54, 0.02)

Relaxed: O3 and 9 O2 (oxygen)
Energy released: 123.4 eV, ±2%

Heated to 2200 K, 1.5 ps at each temperature: 10 O2 (oxygen) and O

---

**Tree of single atoms of H, Na and O, Na5HO5**

Start (Å):
O (0.08, 0.06, -0.04); O (-0.02, 1.66, -0.01); O (-0.02, 3.40, 0.09); O (-0.12, 5.05, -0.07); Na (0.09, 8.48, -0.07); Na (-3.67, 3.57, -0.04); Na (-1.91, 3.02, 0.03); Na (1.96, 2.90, 0.10); O (3.62, 3.63, 0.03); Na (-2.40, 6.67, 0.03); H (2.37, 6.64, -0.02)

Relaxed: Na5HO3 and O2 (oxygen)
Energy released: 10.5 eV, ±2%

Heated to 2200 K, 1.5 ps at each temperature: Na3HO5 and 2 Na